Acidities (computed, gas phase, 298.15 K, from a machine-learned potential, ±2 kJ/mol)

c1cnc2c(c1)NC2

ion formed: atom | deprotonation enthalpy (kJ/mol)
- c1cnc2c(c1)[N-]C2: N | 1504

c1cnc2c(c1)NCC2

- c1cnc2c(c1)[N-]CC2: N | 1511